# Conformers (computed, gas phase, atoms numbered as in the SMILES, hydrogens last, from a machine-learned potential, ±0.004 eV)

## COCC=C=CCN(C)C

conformer: shape, relative energy (eV)
- 1: C1-O2-C3-C4 70°; O2-C3-C4-C5 -116°; C5-C6-C7-N8 -121°; C6-C7-N8-C9 68°, 0.000
- 2: C1-O2-C3-C4 -71°; O2-C3-C4-C5 122°; C5-C6-C7-N8 -125°; C6-C7-N8-C9 68°, 0.013
- 3: C1-O2-C3-C4 72°; O2-C3-C4-C5 -119°; C5-C6-C7-N8 -109°; C6-C7-N8-C9 -61°, 0.036
- 4: C1-O2-C3-C4 -179°; O2-C3-C4-C5 -125°; C5-C6-C7-N8 -124°; C6-C7-N8-C9 -170°, 0.038
- 5: C1-O2-C3-C4 -178°; O2-C3-C4-C5 -125°; C5-C6-C7-N8 125°; C6-C7-N8-C9 -69°, 0.041

## C#CC/C=N/C(=O)CCF

- 1: C2-C3-C4-N5 -127°; C4-N5-C6-O7 54°; N5-C6-C8-C9 158°; C6-C8-C9-F10 -71°, 0.000
- 2: C2-C3-C4-N5 -124°; C4-N5-C6-O7 61°; N5-C6-C8-C9 46°; C6-C8-C9-F10 57°, 0.001
- 3: C2-C3-C4-N5 -129°; C4-N5-C6-O7 50°; N5-C6-C8-C9 177°; C6-C8-C9-F10 -180°, 0.004
- 4: C2-C3-C4-N5 128°; C4-N5-C6-O7 -45°; N5-C6-C8-C9 57°; C6-C8-C9-F10 61°, 0.048